# Tautomeric equilibria, computed (gas phase, 298.15 K, ±0.5 kcal/mol)

| tautomer A | tautomer B | ΔH (A to B) (kcal/mol) | ΔG (A to B) (kcal/mol) |
| --- | --- | --- | --- |
| COC(=O)C=C(N)OCCCl | COC(=O)CC(=N)OCCCl | -3.3 | -3.7 |
| COC(O)=CC(=N)OCCCl | COC(=O)CC(=N)OCCCl | -12.9 | -14.0 |